Relaxed molecules: calculated positions (Å); atoms in no particular order

atom	x (Å)	y (Å)	z (Å)
H1	-0.005	1.952	2.428
O2	1.688	2.637	0.242
N3	0.768	-0.210	-1.042
H4	2.363	-0.495	-2.349
H5	-0.851	-1.549	-1.066
C6	-0.576	-0.819	1.460
O7	-1.584	-1.789	1.171
C8	0.775	1.872	0.407
C9	-0.112	-1.133	-1.745
C10	1.761	0.326	-1.966
H11	0.480	-1.950	-2.154
C12	-0.792	0.532	0.849
H13	0.438	-1.194	1.426
H14	-2.303	-0.667	2.825
C15	-1.479	-1.294	2.508
H16	1.290	0.836	-2.820
H17	-0.637	-0.636	-2.576
H18	2.405	1.035	-1.454
C19	-0.004	0.857	-0.461
H20	-1.861	0.743	0.793
H21	-0.637	1.378	-1.198
H22	-1.119	-2.014	3.233
N23	-0.007	1.585	1.489

Bonds of each atom but hydrogen, with their lengths:
O2: C8 1.203
N3: C9 1.456, C10 1.458, C19 1.439
C6: O7 1.428, C12 1.498, H13 1.082, C15 1.463
O7: C6 1.428, C15 1.430
C8: O2 1.203, C19 1.546, N23 1.366
C9: N3 1.456, H5 1.086, H11 1.089, H17 1.101
C10: N3 1.458, H4 1.088, H16 1.101, H18 1.086
C12: C6 1.498, C19 1.563, H20 1.091, N23 1.461
C15: C6 1.463, O7 1.430, H14 1.083, H22 1.083
C19: N3 1.439, C8 1.546, C12 1.563, H21 1.102
N23: H1 1.008, C8 1.366, C12 1.461

Double bond: O2=C8

SMILES: CN(C)[C@@H]1C(=O)N[C@@H]1[C@H]1CO1

Atoms in the order of the SMILES: C9, N3, C10, C19, C8, O2, N23, C12, C6, C15, O7

---

atom	x (Å)	y (Å)	z (Å)
H1	0.496	0.919	-0.791
O2	1.230	-0.349	1.987
N3	-0.788	-0.131	0.322
S4	2.903	1.921	-0.621
N5	2.559	1.007	0.744
H6	-0.770	-0.672	1.174
C7	-1.372	-0.565	-0.827
H8	3.286	0.822	1.414
H9	-2.680	-1.776	0.401
C10	-2.473	-1.571	-0.646
O11	-1.035	-0.115	-1.910
H12	-2.184	-2.493	-1.146
H13	2.508	3.127	-0.177
H14	-3.371	-1.195	-1.127
N15	0.327	0.692	0.183
C16	1.365	0.380	1.020

Bonds of each atom but hydrogen, with their lengths:
O2: C16 1.219
N3: H6 1.009, C7 1.360, N15 1.393
S4: N5 1.678, H13 1.344
N5: S4 1.678, H8 1.006, C16 1.377
C7: N3 1.360, C10 1.502, O11 1.220
C10: C7 1.502, H9 1.087, H12 1.088, H14 1.086
O11: C7 1.220
N15: H1 1.014, N3 1.393, C16 1.369
C16: O2 1.219, N5 1.377, N15 1.369

Double bonds: O2=C16, C7=O11

SMILES: CC(=O)NNC(=O)NS

Atoms in the order of the SMILES: C10, C7, O11, N3, N15, C16, O2, N5, S4

---

atom	x (Å)	y (Å)	z (Å)
H1	-0.399	0.434	-1.342
H2	1.241	-1.035	0.447
N3	-3.282	-0.256	1.179
C4	2.288	0.212	-0.837
O5	-0.872	-1.233	1.239
C6	-1.079	-0.283	0.547
O7	-2.282	0.344	0.397
H8	-5.256	0.006	1.547
F9	-4.573	1.383	0.223
N10	1.201	-0.235	-0.161
H11	3.446	-1.397	0.063
H12	4.319	0.120	-0.236
C13	3.564	-0.561	-0.623
C14	-0.063	0.428	-0.304
H15	3.909	-0.929	-1.586
H16	-0.005	1.473	0.006
C17	-4.381	0.344	1.013
O18	2.224	1.183	-1.572

Bonds of each atom but hydrogen, with their lengths:
N3: O7 1.404, C17 1.263
C4: N10 1.356, C13 1.507, O18 1.219
O5: C6 1.193
C6: O5 1.193, O7 1.365, C14 1.504
O7: N3 1.404, C6 1.365
F9: C17 1.319
N10: H2 1.006, C4 1.356, C14 1.434
C13: C4 1.507, H11 1.088, H12 1.088, H15 1.087
C14: H1 1.091, C6 1.504, N10 1.434, H16 1.092
C17: N3 1.263, H8 1.079, F9 1.319
O18: C4 1.219

Double bonds: N3=C17, C4=O18, O5=C6

SMILES: CC(=O)NCC(=O)O/N=C\F

Atoms in the order of the SMILES: C13, C4, O18, N10, C14, C6, O5, O7, N3, C17, F9

---

atom	x (Å)	y (Å)	z (Å)
H1	-0.713	-0.083	-2.861
O2	-1.124	-1.181	2.556
O3	-0.456	-1.785	0.483
C4	-0.814	-0.398	0.375
H5	0.491	-1.299	-2.435
H6	-1.639	0.761	2.039
H7	2.889	0.667	-0.712
C8	2.140	0.226	-0.053
C9	-1.186	-2.215	1.598
H10	0.101	0.422	2.194
H11	2.352	-0.839	0.037
H12	0.054	2.728	0.265
C13	0.288	-0.228	-2.453
C14	-0.855	0.029	1.843
H15	-0.727	-3.114	2.003
H16	-1.829	-0.332	-0.040
H17	-1.043	2.459	-1.089
H18	-2.231	-2.398	1.315
C19	-0.023	2.302	-0.737
H20	2.258	0.679	0.932
H21	0.998	0.240	-3.136
H22	0.643	2.870	-1.389
Si23	0.428	0.490	-0.740

Bonds of each atom but hydrogen, with their lengths:
O2: C9 1.411, C14 1.430
O3: C4 1.437, C9 1.400
C4: O3 1.437, C14 1.529, H16 1.099, Si23 1.891
C8: H7 1.091, H11 1.090, H20 1.091, Si23 1.863
C9: O2 1.411, O3 1.400, H15 1.088, H18 1.098
C13: H1 1.091, H5 1.090, H21 1.091, Si23 1.863
C14: O2 1.430, C4 1.529, H6 1.090, H10 1.092
C19: H12 1.092, H17 1.090, H22 1.091, Si23 1.867
Si23: C4 1.891, C8 1.863, C13 1.863, C19 1.867

SMILES: C[Si](C)(C)[C@@H]1COCO1

Atoms in the order of the SMILES: C8, Si23, C19, C13, C4, C14, O2, C9, O3

---

atom	x (Å)	y (Å)	z (Å)
C1	1.114	-1.403	-1.654
H2	1.097	1.127	-0.850
H3	-1.457	-2.147	-2.497
H4	-1.220	-3.594	0.197
O5	1.410	-0.704	-2.593
H6	-1.771	0.154	-0.569
C7	-0.450	2.569	-0.687
O8	2.160	-0.254	0.828
C9	1.318	0.282	1.533
H10	2.373	0.202	3.372
C11	0.105	1.203	-0.402
H12	0.934	-0.809	3.317
H13	0.762	0.940	3.531
H14	-0.009	-1.529	0.139
H15	-2.198	-4.120	-1.282
C16	-0.580	3.569	0.182
H17	-0.763	2.719	-1.714
C18	1.340	0.162	3.037
C19	-1.130	-2.315	-1.475
H20	-0.994	4.517	-0.126
C21	-1.537	-3.401	-0.820
H22	-0.404	1.369	1.649
H23	-0.259	3.485	1.211
H24	1.771	-2.221	-1.320
N25	0.284	0.994	1.021
C26	-0.783	0.126	-1.033
C27	-0.203	-1.279	-0.905
H28	-0.906	0.359	-2.093

Bonds of each atom but hydrogen, with their lengths:
C1: O5 1.207, H24 1.101, C27 1.520
O5: C1 1.207
C7: C11 1.502, C16 1.331, H17 1.084
O8: C9 1.222
C9: O8 1.222, C18 1.509, N25 1.356
C11: H2 1.091, C7 1.502, N25 1.449, C26 1.532
C16: C7 1.331, H20 1.079, H23 1.081
C18: C9 1.509, H10 1.087, H12 1.089, H13 1.088
C19: H3 1.086, C21 1.332, C27 1.503
C21: H4 1.083, H15 1.080, C19 1.332
N25: C9 1.356, C11 1.449, H22 1.004
C26: H6 1.092, C11 1.532, C27 1.525, H28 1.092
C27: C1 1.520, H14 1.091, C19 1.503, C26 1.525

Double bonds: C1=O5, C7=C16, O8=C9, C19=C21

SMILES: C=C[C@@H](C=O)C[C@@H](C=C)NC(C)=O

Atoms in the order of the SMILES: C21, C19, C27, C1, O5, C26, C11, C7, C16, N25, C9, C18, O8

---

atom	x (Å)	y (Å)	z (Å)
C1	0.899	-0.195	-0.642
H2	1.070	2.913	1.832
H3	0.319	-2.636	-0.327
C4	0.934	2.298	-0.274
H5	-0.985	-3.031	1.720
H6	-1.942	-0.552	-2.026
H7	2.222	1.161	-1.515
H8	-1.708	-1.423	1.610
H9	-1.419	-2.475	-0.612
O10	1.829	-0.807	-0.111
N11	-0.349	-0.705	-0.678
C12	1.167	1.165	-1.246
H13	-2.288	0.005	-0.378
C14	-0.559	-2.030	-0.110
C15	-0.808	-2.002	1.387
H16	0.826	1.106	1.585
O17	-0.351	2.375	0.344
H18	0.589	1.343	-2.154
C19	-1.533	-0.023	-1.163
H20	1.304	3.257	-0.618
H21	-1.313	1.001	-1.429
O22	0.261	-1.428	2.109
H23	1.034	-1.417	1.529
C24	0.797	2.104	1.168

Bonds of each atom but hydrogen, with their lengths:
C1: O10 1.233, N11 1.349, C12 1.512
C4: C12 1.511, O17 1.428, H20 1.084, C24 1.461
O10: C1 1.233
N11: C1 1.349, C14 1.457, C19 1.450
C12: C1 1.512, C4 1.511, H7 1.089, H18 1.091
C14: H3 1.089, H9 1.091, N11 1.457, C15 1.518
C15: H5 1.096, H8 1.093, C14 1.518, O22 1.412
O17: C4 1.428, C24 1.439
C19: H6 1.092, N11 1.450, H13 1.090, H21 1.081
O22: C15 1.412, H23 0.966
C24: H2 1.082, C4 1.461, H16 1.082, O17 1.439

Double bond: C1=O10

SMILES: CN(CCO)C(=O)C[C@@H]1CO1

Atoms in the order of the SMILES: C19, N11, C14, C15, O22, C1, O10, C12, C4, C24, O17